**Bond lengths and angles (calculated, isolated molecules, atoms numbered as in the SMILES, hydrogens last)**

C#CCOCC(=O)OC

bond	length (Å)
C1#C2	1.205
C2-C3	1.467
C3-O4	1.416
O4-C5	1.401
C5-C6	1.518
C6=O7	1.204
C6-O8	1.336
O8-C9	1.434

angle	value (degrees)
C1-C2-C3	178.8
C2-C3-O4	112.9
C3-O4-C5	113.8
O4-C5-C6	116.1
C5-C6-O7	122.1
C5-C6-O8	113.6
O7-C6-O8	124.2
C6-O8-C9	114.1

C#CCOCC(F)(F)F

bond	length (Å)
C1#C2	1.205
C2-C3	1.466
C3-O4	1.422
O4-C5	1.401
C5-C6	1.514
C6-F7	1.331
C6-F8	1.340
C6-F9	1.338

angle	value (degrees)
C1-C2-C3	178.9
C2-C3-O4	112.6
C3-O4-C5	115.0
O4-C5-C6	112.2
C5-C6-F7	112.1
C5-C6-F8	112.2
C5-C6-F9	109.7
F7-C6-F8	107.3
F7-C6-F9	107.9
F8-C6-F9	107.5

C#CCOCC(F)F

bond	length (Å)
C1#C2	1.205
C2-C3	1.468
C3-O4	1.412
O4-C5	1.407
C5-C6	1.504
C6-F7	1.354
C6-F8	1.359

angle	value (degrees)
C1-C2-C3	179.0
C2-C3-O4	112.8
C3-O4-C5	112.4
O4-C5-C6	107.2
C5-C6-F7	110.6
C5-C6-F8	108.5
F7-C6-F8	107.3